# Isomers, computed (gas phase, 298.15 K)

## C12H22O2 (±0.6 kcal/mol)

| isomer | relative enthalpy (kcal/mol) |
| --- | --- |
| C[C@@H]1CC[C@@H](C(=O)O)[C@H](C(C)(C)C)C1 | 0.0 |
| CC(=O)O[C@H]1CC[C@H](C(C)(C)C)CC1 | 4.4 |
| COC(=O)[C@@H]1CCC[C@H](C(C)(C)C)C1 | 9.8 |
| CC(=O)O[C@@H]1CCC[C@H](C(C)(C)C)C1 | 4.2 |
| COC(=O)[C@H]1CC[C@H](C(C)(C)C)CC1 | 9.9 |

## C9H14O3 (±0.2 kcal/mol)

| isomer | relative enthalpy (kcal/mol) |
| --- | --- |
| CO[C@@H]1C(=O)OC[C@@H]1C1CCC1 | 0.3 |
| CO[C@@H]1C(=O)OC[C@H]1C1CCC1 | 0.0 |

## C14H13ClO (±0.3 kcal/mol)

| isomer | relative enthalpy (kcal/mol) |
| --- | --- |
| C#C[C@@H](C=C)OC/C=C/c1ccc(Cl)cc1 | 0.0 |
| C#C[C@@H](C=C)OC/C=C\c1ccc(Cl)cc1 | 1.3 |

## C18H24N4 (±0.9 kcal/mol)

| isomer | relative enthalpy (kcal/mol) |
| --- | --- |
| c1cc2cnc(CC[C@@H]3CC[C@H]4CCCN[C@@H]4C3)nc2cn1 | 0.0 |
| Cc1cnc(/C=N/[C@@H]2NCC[C@H]2C(C)(C)C)c2ncccc12 | 17.2 |
| c1cnc2nc(CCC[C@@H]3CCC[C@@H]4CCC[C@@H]34)nnc2c1 | 22.7 |
| CCc1[nH]ncc1/N=C/c1nccc2c1C[C@@H](C(C)C)CC2 | 17.9 |
| C#C[C@@H]1C[C@@H](N(C#C)Cc2cn[nH]n2)CC[C@H]2CCCC[C@H]21 | 113.7 |

## C17H32NO2P (±0.3 kcal/mol)

| isomer | relative enthalpy (kcal/mol) |
| --- | --- |
| CP(C)[C@@H]1CC[C@@H]2CCOCC[C@]23CCCNCO[C@@H]3C1 | 1.7 |
| CP(C)[C@@H]1CC[C@H]2CCOCC[C@@]23CCCNCO[C@H]3C1 | 0.0 |
| CP(C)[C@@H]1CC[C@@H]2CCOCC[C@]23CCCNCO[C@H]3C1 | 0.1 |
| CP(C)[C@@H]1CC[C@H]2CCOCC[C@@]23CCCNCO[C@@H]3C1 | 1.6 |

## C10H8N2O2 (±0.6 kcal/mol)

| isomer | relative enthalpy (kcal/mol) |
| --- | --- |
| O=c1cc(-c2ccccc2)[nH]c(=O)[nH]1 | 0.0 |
| N#C[C@@H](C=O)NC(=O)c1ccccc1 | 39.8 |
| N#Cc1cccc(C(=O)CC(N)=O)c1 | 21.9 |
| N#CCC(=O)c1cccc(C(N)=O)c1 | 23.5 |
| N#CCNC(=O)c1cccc(C=O)c1 | 34.8 |
| N#Cc1ccc(C(=O)C(=O)CN)cc1 | 47.1 |